# Geometry (computed, isolated molecules, Å, at the energy minimum)

22
C8H12O2
H 2.1937 0.6841 -3.0389
H 2.1466 -0.7946 -0.3569
H 3.3050 -0.6862 -2.4900
H -0.7923 -0.6476 -1.3602
H -1.6568 1.6546 0.4544
O 1.1996 -0.9384 2.0985
H -2.5839 1.0029 -0.9170
C -2.2443 -0.4142 0.8206
C -1.8890 0.7577 -0.1173
C 1.8372 -0.0735 -1.1058
C 0.0231 -0.2931 1.9300
H -2.8759 -1.1523 0.3311
C 2.4792 -0.0248 -2.2722
H -2.6496 -0.1657 1.7970
C 0.6720 0.7988 -0.7528
H 1.6550 -0.4816 2.8177
H -0.5463 -1.9190 0.6894
C -0.6001 0.0063 -0.5082
O -0.2928 0.6465 2.6147
H 0.4886 1.5074 -1.5641
H 0.8976 1.3926 0.1388
C -0.7665 -0.8599 0.7911
SMILES: C=CC[C@@H]1CC[C@@H]1C(=O)O

48
C17H25N5S
H -1.2523 -4.3053 -0.0687
C -1.1858 2.2493 1.1397
H -2.1683 -0.3903 -2.9680
C -0.6879 2.4292 -0.2899
C -0.4197 -3.5307 3.1533
N 2.7545 4.1866 1.8861
H -1.9135 0.7463 -4.2977
C -0.1257 -0.4223 -3.7584
H 0.6666 -3.5778 3.2020
C 0.0610 0.5276 -1.6142
H -2.0243 -4.6615 2.2696
N 2.7439 3.4650 2.9512
H -0.4472 -5.4408 2.1262
H -0.8271 -3.7275 4.1416
C -1.3924 -2.3869 0.9258
H -2.4799 -2.4598 0.8938
H -0.2670 -1.5047 -3.7699
H 0.8420 0.5268 1.1574
N 2.2644 2.2643 2.5764
C -0.7779 -3.7776 0.7581
N 0.8599 -0.0065 -2.7146
C 1.4602 1.1279 0.4852
C -1.7872 2.0013 -1.3102
H -0.4572 3.4852 -0.4316
H 1.2393 2.2595 -1.3032
H -2.1223 2.7938 1.2647
H -2.3643 2.8537 -1.6647
H 0.2507 -0.1220 -4.7350
H -2.4778 1.2971 -0.8409
C 1.9836 2.2883 1.2633
C -0.9856 1.3175 -2.3943
S -0.9231 -1.8565 2.6300
N 2.2870 3.4860 0.8140
C 2.6315 0.2617 0.0103
H 3.2032 0.7795 -0.7586
C 0.6083 1.6206 -0.6820
H 2.2595 -0.6770 -0.3963
H -0.4024 2.0789 -2.9220
H -0.4861 2.6394 1.8784
H 3.3010 0.0231 0.8368
H 0.2841 -3.6692 0.5320
H 1.4185 -0.7970 -2.4262
C -0.9627 -4.4815 2.0930
H -1.3821 1.1998 1.3639
C -1.4556 0.3020 -3.4168
C -0.9396 -1.4041 -0.0452
C -0.5419 -0.5423 -0.7948
H 2.1378 1.5307 3.2506
SMILES: C[C@@H]1C[C@@H]2CCN[C@@]2(C#C[C@H]2CCCS2)[C@@H]1[C@@H](C)c1nnn[nH]1

48
C17H25N5S
H 3.3356 -4.7115 1.0570
H -1.1969 3.8351 1.1332
H 2.7560 -3.7042 3.1819
C -1.3884 3.0696 0.3806
H 1.7061 2.3289 -2.4238
H -3.6860 1.6194 2.1926
N -0.8751 -0.5683 -3.5554
H 2.0611 -1.3156 3.3222
N -0.6263 -2.6520 -2.9547
C 3.1095 -3.0105 2.4176
C -0.5974 -0.3883 0.6516
C -0.0861 -0.5830 -2.5000
H 0.2868 -2.7833 2.6194
H 0.0662 3.4814 -1.1776
H 1.9732 2.2792 -0.1169
H -1.3370 1.5751 1.9402
H -2.1618 3.4459 -0.2921
C 0.0366 -1.2523 1.2130
C 3.0259 -3.6698 1.0469
H 4.1361 -2.7353 2.6575
C 0.5101 0.6168 -1.8352
C 0.8466 -2.2958 1.8216
N -2.6628 0.1228 -0.5379
C -0.1398 2.7123 -0.4311
H -3.9086 2.2468 0.5549
H -2.5602 -0.7877 -0.9686
H 3.6199 -3.1292 0.3126
H 2.5969 -1.0602 1.6591
S 1.2649 -3.5974 0.5796
H -1.3362 1.6736 -1.8726
H -4.6001 -0.0497 0.2597
H 0.5818 -2.2619 -1.3439
C -1.3910 0.6476 -0.0298
H -3.3275 -0.6326 1.3520
H 1.9774 0.8873 -3.4078
N -1.1912 -1.8649 -3.8077
C -3.3591 1.5250 1.1589
C -0.5884 1.4105 -1.1204
H 1.3032 3.4838 0.9776
C -1.8474 1.7437 0.9932
C 1.0883 2.5489 0.4599
H 1.2343 0.2626 -1.0980
H 0.5033 1.8268 -3.6226
N 0.0756 -1.8606 -2.1265
C 1.2209 1.4710 -2.8852
H 0.9375 1.7743 1.2128
C -3.5804 0.1245 0.5976
C 2.1940 -1.7984 2.3548
SMILES: C[C@@H]1C[C@H]2CCN[C@@]2(C#C[C@@H]2CCCS2)[C@@H]1[C@H](C)c1nnn[nH]1

20
C7H9NO3
C 0.1065 1.8568 0.3430
C 1.6411 -0.1401 0.6416
H 2.8708 -1.7448 0.6757
O -1.9099 -2.0393 -1.2819
H 1.9701 -1.5604 -0.7975
O 0.2351 -1.9068 -1.9043
H -0.1256 2.5614 -0.4551
H -1.0060 1.2225 2.1166
C -0.6215 -0.2709 -0.4157
C -1.1921 1.4576 1.0663
H 1.1158 0.7167 -1.2505
H 0.8363 2.3034 1.0114
C -1.6153 0.2167 0.3386
O 1.8267 0.2198 1.7893
H -1.8368 -2.8034 -1.8669
H -2.5894 -0.2416 0.4259
H -1.9538 2.2360 1.0359
C -0.6942 -1.4654 -1.2625
C 0.6392 0.5592 -0.2823
N 2.3031 -1.1773 0.0726
SMILES: NC(=O)[C@@H]1CCC=C1C(=O)O

25
C7H9FN5O2P
N 1.9874 3.2765 1.8304
C -0.1343 -2.8135 0.8615
C 1.2712 2.1953 1.7572
H -1.5973 -3.7604 -3.3200
C -1.2579 -2.9573 -2.7142
H -2.0562 0.3229 -1.8143
H -0.2235 -3.0330 1.9243
N 1.2356 -0.2286 1.1973
C 1.8122 0.8815 1.4047
C -0.9646 0.3913 -1.7705
N -0.4770 1.5392 -1.0070
O -0.1420 -0.1500 1.3888
N 1.0731 4.2457 2.1692
C -0.8468 -2.0437 -2.0424
H 0.6735 -0.8834 -1.1742
H 0.9163 -2.7487 0.5873
H -0.6309 2.3853 -1.5387
H -0.6117 -3.6148 0.2997
O -0.0094 2.3884 2.0279
H -1.0026 1.6403 -0.1479
H -0.6046 0.4874 -2.7941
C -0.4182 -0.9285 -1.2072
N -0.0797 3.7847 2.2936
P -1.0381 -1.2721 0.5143
F 3.1256 0.8955 1.2744
SMILES: C#C[C@@H](CN)[P@@](C)O/N=C(/F)c1nnno1